Distorted molecules, calculated positions (Å), relaxed positions (Å), forces (eV/Å, ±0.009) and work on the way back, half of force times distance (eV). Atoms in the order of the SMILES, hydrogens last

**CP(C)(=O)C1CCCCC1**

C1: at (-2.831, -0.288, 0.527); relaxed (-2.940, -0.334, 0.403); force (-6.592, -1.809, -4.026); work (0.650)
P2: at (-1.492, 0.558, 0.999); relaxed (-1.468, 0.484, 1.049); force (3.114, -2.956, 0.544); work (0.160)
C3: at (-1.799, 2.181, 0.770); relaxed (-1.803, 2.239, 0.800); force (-1.869, 5.683, -0.836); work (0.156)
O4: at (-1.252, 0.173, 2.358); relaxed (-1.159, 0.131, 2.451); force (1.105, -0.135, 3.752); work (0.229)
C5: at (-0.088, -0.056, -0.025); relaxed (-0.136, 0.075, -0.117); force (-1.619, 7.371, -3.698); work (0.692)
C6: at (1.163, 0.794, 0.223); relaxed (1.140, 0.853, 0.231); force (-0.074, 0.469, 1.314); work (0.020)
C7: at (2.260, 0.421, -0.678); relaxed (2.286, 0.484, -0.706); force (2.055, 2.633, -2.702); work (0.147)
C8: at (2.528, -1.049, -0.600); relaxed (2.551, -1.016, -0.687); force (0.396, 0.979, -6.458); work (0.302)
C9: at (1.247, -1.853, -1.050); relaxed (1.289, -1.794, -1.041); force (3.523, 1.038, -0.179); work (0.104)
C10: at (0.177, -1.416, -0.195); relaxed (0.139, -1.433, -0.106); force (-2.712, -6.176, 5.136); work (0.333)
H11: at (-3.854, -0.092, 0.949); relaxed (-3.801, 0.004, 0.978); force (1.285, 0.725, 0.681); work (0.079)
H12: at (-2.877, -1.380, 0.637); relaxed (-2.842, -1.409, 0.531); force (0.989, 0.293, -0.317); work (0.030)
H13: at (-3.163, 0.003, -0.544); relaxed (-3.098, -0.104, -0.651); force (0.934, -0.872, 0.974); work (0.025)
H14: at (-1.046, 2.848, 1.203); relaxed (-0.973, 2.824, 1.189); force (0.381, -0.436, -0.340); work (0.022)
H15: at (-2.697, 2.572, 1.362); relaxed (-2.700, 2.502, 1.359); force (0.848, -1.275, -0.598); work (0.044)
H16: at (-2.029, 2.548, -0.267); relaxed (-1.953, 2.474, -0.254); force (0.485, -0.572, 0.741); work (0.044)
H17: at (-0.439, 0.483, -1.157); relaxed (-0.473, 0.372, -1.118); force (0.732, -1.629, 2.331); work (0.123)
H18: at (1.028, 1.850, 0.272); relaxed (0.955, 1.929, 0.182); force (-0.888, 1.020, -0.927); work (0.114)
H19: at (1.552, 0.750, 1.225); relaxed (1.415, 0.622, 1.263); force (0.010, -1.201, 0.943); work (0.094)
H20: at (2.083, 0.768, -1.785); relaxed (2.031, 0.792, -1.725); force (-0.300, -0.930, 1.721); work (0.048)
H21: at (3.229, 1.075, -0.518); relaxed (3.185, 1.033, -0.424); force (-1.636, -1.379, 0.388); work (0.083)
H22: at (2.861, -1.228, 0.332); relaxed (2.883, -1.309, 0.313); force (1.119, -1.374, 3.093); work (0.039)
H23: at (3.377, -1.110, -1.419); relaxed (3.358, -1.269, -1.377); force (-1.293, -0.880, 1.823); work (0.121)
H24: at (0.946, -1.553, -2.036); relaxed (1.003, -1.565, -2.072); force (0.416, 0.054, -0.886); work (0.027)
H25: at (1.562, -2.891, -1.056); relaxed (1.479, -2.868, -0.995); force (-0.778, -0.282, 0.218); work (0.036)
H26: at (-0.733, -2.021, -0.399); relaxed (-0.757, -1.986, -0.392); force (0.128, 0.621, -0.346); work (0.008)
H27: at (0.310, -1.856, 0.952); relaxed (0.387, -1.730, 0.916); force (0.242, 1.023, -2.347); work (0.116)

Sum of the work: 3.846 eV. Energy above the relaxed shape: 3.849 eV

**OC/C=C(/C1CC1)[C@H]1CO1**

O1: at (-2.244, 1.583, 0.793); relaxed (-2.325, 1.652, 0.864); force (0.402, 10.902, 3.127); work (0.471)
C2: at (-2.339, 0.384, 0.786); relaxed (-2.398, 0.240, 0.816); force (-2.914, -11.782, 2.203); work (0.967)
C3: at (-1.104, -0.346, 0.819); relaxed (-1.069, -0.466, 0.716); force (5.920, -1.880, -2.495); work (0.345)
C4: at (0.002, -0.012, 0.005); relaxed (-0.018, -0.139, -0.041); force (-1.559, -2.564, 0.524); work (0.166)
C5: at (1.306, -0.866, 0.063); relaxed (1.285, -0.855, 0.027); force (-2.410, 1.390, -2.454); work (0.077)
C6: at (1.651, -1.536, 1.296); relaxed (1.745, -1.550, 1.272); force (2.657, -4.790, 0.923); work (0.147)
C7: at (2.418, -0.374, 0.866); relaxed (2.405, -0.265, 0.854); force (0.285, 5.204, 2.083); work (0.269)
C8: at (-0.065, 0.924, -1.160); relaxed (0.006, 0.973, -1.027); force (2.610, 4.923, 7.930); work (0.741)
C9: at (-0.358, 0.721, -2.444); relaxed (-0.262, 0.709, -2.446); force (0.245, -1.705, -6.666); work (0.029)
O10: at (-1.342, 1.426, -1.678); relaxed (-1.223, 1.387, -1.633); force (0.454, -1.111, -0.583); work (0.036)
H11: at (-2.240, 1.925, -0.039); relaxed (-2.173, 1.955, -0.033); force (0.145, 1.648, -3.310); work (0.020)
H12: at (-2.812, -0.032, 1.717); relaxed (-2.871, -0.064, 1.748); force (-0.366, 0.724, -0.250); work (-0.005)
H13: at (-2.980, -0.050, 0.026); relaxed (-3.054, -0.084, 0.001); force (-0.324, -0.162, -0.662); work (0.023)
H14: at (-0.909, -1.316, 1.362); relaxed (-0.960, -1.340, 1.350); force (-0.737, 1.406, -0.194); work (0.003)
H15: at (1.635, -1.271, -0.901); relaxed (1.601, -1.303, -0.908); force (-0.512, -0.223, 0.385); work (0.011)
H16: at (1.033, -1.566, 2.182); relaxed (1.103, -1.515, 2.138); force (0.008, 0.362, -0.163); work (0.013)
H17: at (2.306, -2.556, 1.188); relaxed (2.302, -2.467, 1.155); force (-1.944, 2.386, 0.230); work (0.106)
H18: at (3.428, -0.313, 0.494); relaxed (3.409, -0.306, 0.458); force (0.063, -0.726, 0.056); work (-0.004)
H19: at (2.157, 0.662, 1.400); relaxed (2.170, 0.615, 1.433); force (0.610, -2.390, -0.966); work (0.044)
H20: at (0.579, 1.947, -0.852); relaxed (0.678, 1.794, -0.800); force (-1.172, -2.738, -1.184); work (0.121)
H21: at (-0.527, -0.305, -2.879); relaxed (-0.553, -0.292, -2.740); force (-0.607, 0.994, 0.941); work (0.080)
H22: at (0.243, 1.271, -3.202); relaxed (0.203, 1.323, -3.205); force (-0.854, 0.134, 0.529); work (0.020)

Sum of the work: 3.680 eV. Energy above the relaxed shape: 3.477 eV

**[N-]=[N+]=CC(=O)CN**

N1: at (-0.289, -2.981, 0.677); relaxed (-0.244, -2.930, 0.766); force (-3.380, 6.939, -2.551); work (-0.013)
N2: at (-0.820, -1.915, 0.325); relaxed (-0.812, -2.008, 0.442); force (2.943, -5.780, 2.839); work (0.447)
C3: at (-1.443, -0.745, 0.087); relaxed (-1.442, -0.923, 0.065); force (-1.983, -4.921, 0.818); work (0.428)
C4: at (-0.650, 0.374, -0.133); relaxed (-0.695, 0.300, -0.171); force (-2.953, 3.778, -3.966); work (0.002)
O5: at (-1.270, 1.346, -0.693); relaxed (-1.269, 1.315, -0.519); force (1.678, -1.303, 1.892); work (0.186)
C6: at (0.794, 0.298, -0.144); relaxed (0.818, 0.262, 0.034); force (1.532, 0.741, 5.968); work (0.536)
N7: at (1.539, 1.570, -0.154); relaxed (1.496, 1.512, -0.217); force (6.740, -8.673, -13.521); work (0.533)
H8: at (-2.555, -1.019, -0.080); relaxed (-2.509, -0.999, -0.052); force (1.994, 1.506, 0.116); work (0.063)
H9: at (1.038, -0.651, -0.495); relaxed (1.235, -0.513, -0.613); force (1.486, -0.901, -2.343); work (0.222)
H10: at (1.143, 0.000, 0.908); relaxed (1.019, -0.060, 1.059); force (-1.105, -0.093, -0.432); work (0.039)
H11: at (1.287, 1.893, -1.223); relaxed (1.305, 1.811, -1.164); force (1.270, -0.250, 3.256); work (0.118)
H12: at (1.048, 2.076, 0.292); relaxed (1.096, 2.234, 0.370); force (-8.223, 8.954, 7.924); work (0.819)

Sum of the work: 3.379 eV. Energy above the relaxed shape: 3.510 eV

**CC[C@H](O)CP(=O)(O)O**

C1: at (1.378, -1.598, 2.093); relaxed (1.402, -1.579, 2.152); force (1.240, 0.625, 2.154); work (0.084)
C2: at (0.080, -1.240, 1.357); relaxed (0.127, -1.273, 1.380); force (3.085, -4.576, -1.140); work (0.135)
C3: at (0.356, -0.200, 0.356); relaxed (0.322, -0.166, 0.362); force (-1.617, 0.800, -1.016); work (0.038)
O4: at (0.767, 0.969, 1.016); relaxed (0.696, 1.001, 1.067); force (-0.278, -0.614, 0.978); work (0.025)
C5: at (-0.949, -0.015, -0.462); relaxed (-0.966, 0.075, -0.438); force (-0.201, 4.322, 2.791); work (0.230)
P6: at (-0.740, 1.189, -1.720); relaxed (-0.696, 1.267, -1.735); force (3.866, 4.303, 1.692); work (0.240)
O7: at (0.142, 2.428, -1.393); relaxed (0.090, 2.443, -1.344); force (-2.478, -2.972, -0.191); work (0.037)
O8: at (-0.107, 0.406, -2.861); relaxed (-0.052, 0.368, -2.870); force (-1.278, -3.905, 0.861); work (0.035)
O9: at (-2.120, 1.573, -2.274); relaxed (-2.123, 1.641, -2.329); force (-1.969, 1.033, -0.287); work (0.046)
H10: at (1.759, -0.677, 2.677); relaxed (1.748, -0.696, 2.682); force (-0.599, -1.385, -0.868); work (0.014)
H11: at (1.230, -2.418, 2.875); relaxed (1.236, -2.375, 2.876); force (0.125, 1.002, -1.160); work (0.021)
H12: at (2.227, -1.887, 1.434); relaxed (2.195, -1.900, 1.476); force (-0.761, 0.052, 0.224); work (0.017)
H13: at (-0.597, -1.004, 2.090); relaxed (-0.665, -0.964, 2.066); force (-2.041, 0.877, 1.277); work (0.072)
H14: at (-0.188, -2.290, 0.869); relaxed (-0.222, -2.166, 0.858); force (-0.076, 2.400, 0.576); work (0.147)
H15: at (1.097, -0.474, -0.360); relaxed (1.121, -0.462, -0.331); force (0.875, -0.680, -0.346); work (0.001)
H16: at (0.787, 1.709, 0.421); relaxed (0.759, 1.725, 0.430); force (-0.047, 0.563, -0.875); work (0.001)
H17: at (-1.392, -0.827, -0.871); relaxed (-1.337, -0.849, -0.883); force (-0.976, -2.931, -1.099); work (0.012)
H18: at (-1.732, 0.460, 0.246); relaxed (-1.730, 0.471, 0.232); force (1.121, -0.750, -0.931); work (0.004)
H19: at (0.402, 0.823, -3.471); relaxed (0.438, 0.887, -3.514); force (2.196, 2.051, -2.523); work (0.159)
H20: at (-2.251, 2.522, -2.135); relaxed (-2.343, 2.556, -2.133); force (-0.188, -0.212, -0.116); work (0.005)

Sum of the work: 1.324 eV. Energy above the relaxed shape: 1.347 eV